**Reaction energies (computed, gas phase, 298.15 K, ±0.9 kcal/mol)**

| reaction | type | heat of reaction (kcal/mol) | Gibbs energy of reaction (kcal/mol) |
| --- | --- | --- | --- |
| CS(=O)(=O)c1c[nH]c2cc(C#N)ccc12 + C = C#N + Cc1ccc2c(S(C)(=O)=O)c[nH]c2c1 | exchange of groups with methane | 8.7 | 7.6 |
| CS(=O)(=O)c1c[nH]c2cc(C#N)ccc12 + ClCl = N#Cc1ccc2c(S(=O)(=O)CCl)c[nH]c2c1 + Cl | chlorination of a saturated carbon | -23.6 | -22.7 |
| CS(=O)(=O)c1c[nH]c2cc(C3CC3)ccc12 + ClCl = O=S(=O)(CCl)c1c[nH]c2cc(C3CC3)ccc12 + Cl | chlorination of a saturated carbon | -23.9 | -23.0 |
| CS(=O)(=O)c1c[nH]c2cc(C3CC3)ccc12 + [H][H] = CC(C)c1ccc2c(S(C)(=O)=O)c[nH]c2c1 | opening of the three-membered ring with hydrogen | -36.7 | -28.8 |
| CS(=O)(=O)c1c[nH]c2cc(C=O)ccc12 + O[N+](=O)[O-] = CS(=O)(=O)c1c([N+](=O)[O-])[nH]c2cc(C=O)ccc12 + O | nitration of the aromatic ring with nitric acid | -21.3 | -19.4 |
| CS(=O)(=O)c1c[nH]c2cc(C=O)ccc12 + C = C=O + Cc1ccc2c(S(C)(=O)=O)c[nH]c2c1 | exchange of groups with methane | 13.1 | 11.1 |
| CS(=O)(=O)c1c[nH]c2cc(N)ccc12 + O[N+](=O)[O-] = CS(=O)(=O)c1c[nH]c2cc(N)cc([N+](=O)[O-])c12 + O | nitration of the aromatic ring with nitric acid | -25.6 | -23.6 |
| CS(=O)(=O)c1c[nH]c2cc(N)ccc12 + ClCl = Nc1ccc2c(S(=O)(=O)CCl)c[nH]c2c1 + Cl | chlorination of a saturated carbon | -23.9 | -23.1 |